Isomers, calculated (isolated molecules, 298.15 K)

C13H20O4S (±0.012 eV):

isomer	relative enthalpy (eV)
CC[C@H]1[C@@H](C)CCCO[C@H]1S(=O)(=O)c1ccco1	0.047
CC[C@H]1[C@H](C)CCCO[C@H]1S(=O)(=O)c1ccco1	0.028
CC[C@H]1[C@@H](C)CCCO[C@@H]1S(=O)(=O)c1ccco1	0.010
CC[C@@H]1[C@@H](C)CCCO[C@H]1S(=O)(=O)c1ccco1	0.000

C4H6ClFO (±0.007 eV):

isomer	relative enthalpy (eV)
F[C@H]1CO[C@@H](Cl)C1	0.042
F[C@H]1CO[C@H](Cl)C1	0.000

C15H18O (±0.03 eV):

isomer	relative enthalpy (eV)
CCc1cccc(C#C[C@H]2CCCCO2)c1	1.625
CC(C)(C)c1ccc2cc(C3CC3)oc2c1	0.680
CC(C)(C)c1cc2ccc(C3CC3)cc2o1	0.570
C=C[C@H]1CCCCc2cccc(C(C)=O)c21	0.367
CC(C)(C)c1cocc1Cc1ccccc1	0.327
CC(C)(C)c1ccc(Cc2ccccc2)o1	0.074
COc1ccc2cccc(C(C)(C)C)c2c1	0.000

C7H9ClO (±0.008 eV):

isomer	relative enthalpy (eV)
CO[C@@H]1C=C[C@@H](Cl)C=C1	0.001
CO[C@@H]1C=C[C@H](Cl)C=C1	0.000

C6H7ClO2 (±0.008 eV):

isomer	relative enthalpy (eV)
O=CC/C=C/C(=O)CCl	0.001
O=CC/C=C\C(=O)CCl	0.000

C12H13Cl (±0.02 eV):

isomer	relative enthalpy (eV)
Clc1ccc([C@H]2C[C@@H]2C2CC2)cc1	1.460
CCC=C=CCc1ccc(Cl)cc1	1.323
Cl/C=C\[C@H]1C[C@@H]1Cc1ccccc1	1.114
C=C[C@H]1CC[C@@H]1c1ccc(Cl)cc1	1.033
Cc1ccc(/C(=C/Cl)C2CC2)cc1	1.031
C=C(C)[C@H]1C[C@H]1c1ccc(Cl)cc1	1.009
C[C@H]1C[C@@H]1/C=C/c1ccc(Cl)cc1	0.948
C=CC/C=C(/C)c1ccc(Cl)cc1	0.778
C=C(/C=C/Cc1ccccc1)CCl	0.734
C=C(/C=C/c1ccc(C)cc1)CCl	0.527
Clc1ccc([C@@H]2[C@H]3CCC[C@H]32)cc1	0.406
ClC[C@H]1CCC=C1c1ccccc1	0.000

C7H13NO2S (±0.02 eV):

isomer	relative enthalpy (eV)
CS[C@H]1CCN(OC(C)=O)C1	2.114
CO[C@H]1CCN(SC)C(=O)C1	1.229
CS(=O)(=O)CCCCCC#N	1.131
O=C(O)CS[C@H]1CCCCN1	0.244
CS[C@H]1CCC[C@H](C(=O)O)N1	0.162
CCCC(=O)SCNC(C)=O	0.000

C7H12BN3O5S (±0.012 eV):

isomer	relative enthalpy (eV)
NS(=O)(=O)[C@]1(B(O)O)C[C@@H](CO)c2cn[nH]c21	0.132
NS(=O)(=O)[C@]1(B(O)O)C[C@H](CO)c2cn[nH]c21	0.000